# Geometry, computed (gas phase, Å, at the energy minimum)

## C[Si](C)(C)COCc1nnon1, C6H13N3O2Si

25
C[Si](C)(C)COCc1nnon1 C6H13N3O2Si
C 1.9228 -0.5185 -1.2706
Si 0.2033 -1.1782 -0.9905
C -0.8171 -1.0402 -2.5436
C 0.2563 -2.9429 -0.3831
C -0.6161 -0.1423 0.3610
O -0.6868 1.2105 -0.0974
C -1.2719 2.0822 0.8387
C -0.3648 2.3327 1.9970
N 0.7990 3.0783 1.9102
N 1.3399 3.0681 3.0387
O 0.5373 2.3088 3.8962
N -0.5308 1.8607 3.1949
H 2.4310 -1.0680 -2.0642
H 2.5285 -0.6006 -0.3669
H 1.8875 0.5333 -1.5555
H -0.8942 0.0012 -2.8566
H -0.3684 -1.6068 -3.3606
H -1.8276 -1.4205 -2.3886
H 0.7112 -3.5924 -1.1325
H -0.7448 -3.3249 -0.1797
H 0.8429 -3.0330 0.5320
H -0.0399 -0.2051 1.2931
H -1.6258 -0.5091 0.5892
H -2.2173 1.6846 1.2167
H -1.4541 3.0221 0.3221

Rotational constants (GHz): 1.618, 0.373, 0.361

## COC(=O)CC(=N)OC(C)=O, C6H9NO4

20
COC(=O)CC(=N)OC(C)=O C6H9NO4
C 1.7355 1.1301 2.6139
O 1.3003 1.6046 1.3335
C 0.8739 0.6479 0.5025
O 0.8657 -0.5247 0.7800
C 0.4100 1.2638 -0.7929
C 0.0947 0.2821 -1.8817
N 0.5729 0.4349 -3.0381
O -0.6644 -0.8393 -1.5947
C -1.6094 -0.8265 -0.6053
C -1.9496 -2.2243 -0.2081
O -2.0860 0.1783 -0.1598
H 0.9181 0.6290 3.1246
H 2.5646 0.4379 2.4976
H 2.0457 2.0135 3.1584
H -0.4653 1.8693 -0.5662
H 1.1858 1.9228 -1.1733
H 0.2508 -0.3101 -3.6525
H -2.1661 -2.8223 -1.0899
H -1.0794 -2.6533 0.2857
H -2.7978 -2.2138 0.4663

Rotational constants (GHz): 1.576, 0.841, 0.646

## FC(F)[C@@H](Nc1ccc(S)nc1)[C@@H]1OCCCS1, C11H14F2N2OS2

32
FC(F)[C@@H](Nc1ccc(S)nc1)[C@@H]1OCCCS1 C11H14F2N2OS2
F 2.3794 -1.7840 -1.2798
C 1.1766 -1.1703 -1.4556
F 0.2595 -2.1394 -1.6830
C 0.8349 -0.3599 -0.2094
N -0.3603 0.4200 -0.3781
C -0.4268 1.4739 -1.2788
C 0.6914 2.1806 -1.7280
C 0.5137 3.2619 -2.5760
C -0.7767 3.6158 -2.9611
S -1.0038 4.9943 -4.0411
N -1.8541 2.9505 -2.5484
C -1.6744 1.9129 -1.7360
C 0.7017 -1.2464 1.0255
O -0.5724 -1.8316 1.0194
C -0.7197 -2.8293 2.0218
C -0.6344 -2.2586 3.4261
C 0.7092 -1.5930 3.6813
S 0.9960 -0.2415 2.5117
H 1.2379 -0.5488 -2.3485
H 1.6875 0.3008 -0.0387
H -1.2030 -0.1235 -0.2782
H 1.6911 1.9064 -1.4226
H 1.3651 3.8235 -2.9330
H -2.3344 4.8745 -4.0678
H -2.5720 1.3948 -1.4175
H 1.4682 -2.0284 0.9968
H 0.0515 -3.5954 1.8770
H -1.6914 -3.2824 1.8430
H -1.4366 -1.5347 3.5703
H -0.7795 -3.0747 4.1377
H 0.7534 -1.1509 4.6743
H 1.5223 -2.3170 3.5968

Rotational constants (GHz): 0.695, 0.153, 0.143